# Binding of pairs of molecules (calculated, isolated molecules, best geometry found, against the relaxed molecules far apart, machine-learned potential, ±0.4 kJ/mol)

pair                       energy gained on contact (kJ/mol)
C1CCOC1 with NN            24
CC(=O)[O-] with Nc1ccccc1  85
OC[C@@H]1CCO1 with F       42

19
C1CCOC1 and NN, energy gained on contact 24 kJ/mol
C -0.755 1.297 -0.523
C -1.525 0.162 0.183
C -1.257 -1.045 -0.709
O 0.032 -0.809 -1.264
C 0.035 0.571 -1.620
H -0.083 1.788 0.175
H -1.423 2.043 -0.951
H -1.106 -0.015 1.171
H -2.588 0.369 0.284
H -1.220 -1.991 -0.174
H -1.996 -1.115 -1.515
H 1.072 0.888 -1.695
H -0.446 0.691 -2.596
N 1.481 -1.105 1.408
N 1.813 0.263 1.693
H 1.205 -1.143 0.434
H 2.285 -1.708 1.532
H 1.692 0.399 2.686
H 2.784 0.461 1.480

21
CC(=O)[O-] and Nc1ccccc1, energy gained on contact 85 kJ/mol
C -1.397 2.794 3.432
C -1.275 1.990 2.131
O -0.971 0.772 2.268
O -1.510 2.597 1.063
H -0.684 2.436 4.173
H -1.257 3.857 3.245
H -2.400 2.645 3.836
N -0.919 0.095 -0.446
C 0.028 -0.680 -1.044
C 0.386 -0.514 -2.395
C 1.311 -1.354 -3.000
C 1.915 -2.388 -2.289
C 1.572 -2.556 -0.948
C 0.651 -1.725 -0.332
H -0.912 0.182 0.581
H -1.098 1.000 -0.850
H -0.074 0.285 -2.963
H 1.565 -1.195 -4.040
H 2.635 -3.039 -2.763
H 2.035 -3.347 -0.370
H 0.398 -1.856 0.712

16
OC[C@@H]1CCO1 and F, energy gained on contact 42 kJ/mol
O -0.280 1.496 0.213
C 0.586 0.846 -0.710
C 0.631 -0.632 -0.420
C -0.692 -1.401 -0.330
C -0.229 -1.760 1.085
O 0.894 -0.847 0.989
H -0.015 1.185 1.086
H 0.192 1.030 -1.707
H 1.591 1.267 -0.644
H 1.391 -1.114 -1.040
H -1.562 -0.752 -0.353
H -0.816 -2.225 -1.024
H -0.891 -1.495 1.907
H 0.118 -2.786 1.204
F -0.482 4.051 -0.231
H -0.436 3.137 -0.025